**Computed bond dissociation enthalpies (isolated molecules, 298.15 K, ±0.5 kcal/mol)**

CS(=O)(=O)C1=CC1C1CC1:

bond: radicals formed; bond dissociation enthalpy (kcal/mol)
C-H: CS(=O)(=O)C1=CC1C1[CH]C1 + [H]; 108.9
C-H: CS(=O)(=O)C1=[C]C1C1CC1 + [H]; 108.5
C-H: [CH2]S(=O)(=O)C1=CC1C1CC1 + [H]; 104.5
C-H: CS(=O)(=O)C1=CC1[C]1CC1 + [H]; 104.3
C-C: CS(=O)(=O)C1=C[CH]1 + [CH]1CC1; 93.3
C-H: CS(=O)(=O)C1=C[C]1C1CC1 + [H]; 85.1
C-S: C[S](=O)=O + [C]1=CC1C1CC1; 74.7
C-S: [CH3] + O=[S](=O)C1=CC1C1CC1; 73.3

CS(=O)(=O)C1=CC1N:

C-H: [CH2]S(=O)(=O)C1=CC1N + [H]; 104.5
C-H: CS(=O)(=O)C1=[C]C1N + [H]; 103.5
N-H: CS(=O)(=O)C1=CC1[NH] + [H]; 98.6
C-N: CS(=O)(=O)C1=C[CH]1 + [NH2]; 83.3
C-H: CS(=O)(=O)C1=C[C]1N + [H]; 81.5
C-S: [CH3] + NC1C=C1[S](=O)=O; 72.4
C-S: C[S](=O)=O + NC1[C]=C1; 70.5

CS(=O)(=O)C1=CC1c1ccccc1:

C-H: CS(=O)(=O)C1=CC1c1cc[c]cc1 + [H]; 113.2
C-H: CS(=O)(=O)C1=CC1c1[c]cccc1 + [H]; 112.7
C-H: CS(=O)(=O)C1=CC1c1c[c]ccc1 + [H]; 112.6
C-H: CS(=O)(=O)C1=[C]C1c1ccccc1 + [H]; 108.0
C-H: [CH2]S(=O)(=O)C1=CC1c1ccccc1 + [H]; 104.5
C-C: CS(=O)(=O)C1=C[CH]1 + [c]1ccccc1; 99.2
C-H: CS(=O)(=O)C1=C[C]1c1ccccc1 + [H]; 87.1
C-S: C[S](=O)=O + [C]1=CC1c1ccccc1; 73.9
C-S: [CH3] + O=[S](=O)C1=CC1c1ccccc1; 73.6